Computed electron affinities of radicals (gas phase, 298.15 K, ±0.5 kcal/mol)

radical,anion,electron affinity (kcal/mol)
CC(=O)CC#CCC[NH],CC(=O)CC#CCC[NH-],26.6
CC(=O)CC#C[CH]C(N)=O,CC(=O)CC#C[CH-]C(N)=O,46.9
CC(=O)[CH]C#CCCN,CC(=O)[CH-]C#CCCN,48.3
[CH2]C(=O)CC#CCO,[CH2-]C(=O)CC#CCO,49.6
[CH2]C(=O)CC#CCCl,[CH2-]C(=O)CC#CCCl,49.6
[CH2]C(=O)CC#CCC=O,[CH2-]C(=O)CC#CCC=O,50.0
[CH2]C(=O)CC#CCCN,[CH2-]C(=O)CC#CCCN,50.7
CC(=O)[CH]C#CCC=O,CC(=O)[CH-]C#CCC=O,52.1
CC(=O)[CH]C#CCO,CC(=O)[CH-]C#CCO,52.2
CC(=O)[CH]C#CCCl,CC(=O)[CH-]C#CCCl,53.1
CC(=O)CC#C[CH]C=O,CC(=O)CC#C[CH-]C=O,54.3
CC(=O)CC#CC[O],CC(=O)CC#CC[O-],55.2
[CH2]C(=O)CC#CCS(C)(=O)=O,[CH2-]C(=O)CC#CCS(C)(=O)=O,57.5
CC(=O)[CH]C#CCC(N)=O,CC(=O)[CH-]C#CCC(N)=O,58.0
CC(=O)CC#C[CH]S(C)(=O)=O,CC(=O)CC#C[CH-]S(C)(=O)=O,59.2
CC(=O)[CH]C#CCS(C)(=O)=O,CC(=O)[CH-]C#CCS(C)(=O)=O,59.5
[CH2]C(=O)CC#CCC(N)=O,[CH2-]C(=O)CC#CCC(N)=O,60.3
[CH2]S(=O)(=O)CC#CCC(C)=O,[CH2-]S(=O)(=O)CC#CCC(C)=O,60.8
CC(=O)CC#CCC([NH])=O,CC(=O)CC#CCC([NH-])=O,75.9